Enthalpies of isomers of C13H22N2O, computed (gas phase, 298.15 K, ±0.3 kcal/mol)

isomer	relative enthalpy (kcal/mol)
C[C@@H]1C[C@H](C#N)C[C@@H]2[N@@](C(C)(C)C)[C@@]12CO	31.9
C[C@@H]1C[C@H](C#N)C[C@@H]2[N@@](C(C)(C)C)[C@]12CO	1.1
C[C@@H]1C[C@@H](C#N)C[C@@H]2[N@@](C(C)(C)C)[C@]12CO	0.0